Bonds broken and formed (computed, gas phase, 298.15 K, bond dissociation enthalpies in kJ/mol, machine-learned potential, ±2 kJ/mol)

CC(C)(C)C1CCN(C(N)=O)CC1 + N -> NC(=O)N1CCC(N)CC1 + CC(C)C
Broken: C-C in CC(C)(C)C1CCN(C(N)=O)CC1 347.9, N-H in N 448.6
Formed: C-N in NC(=O)N1CCC(N)CC1 361.3, C-H in CC(C)C 404.9
ΔH = 796.5 - 766.2 = 30.3 kJ/mol